**Isomers, calculated (gas phase, 298.15 K, ±1.2 kJ/mol)**

**C13H14N4O**

isomer: enthalpy above the lowest of these (kJ/mol)
- C[C@H]1CCc2cc([C@H](O)c3ccnnn3)ncc21: 0
- C[C@H]1CCc2cc([C@@H](O)c3ccnnn3)ncc21: 0

**C14H22N2O2S**

- CO[C@H]1[C@H]2[C@H](N(C)C)CC[C@@]2(C)[C@@H]1Oc1cncs1: 0
- CO[C@H]1[C@H]2[C@@H](N(C)C)CC[C@@]2(C)[C@@H]1Oc1cncs1: 7
- CO[C@H]1[C@H]2[C@H](N(C)C)CC[C@]2(C)[C@H]1Oc1cncs1: 106
- CO[C@H]1[C@H]2[C@H](N(C)C)CC[C@]2(C)[C@@H]1Oc1cncs1: 107